Geometry (computed, gas phase, Å, at the energy minimum)

50
C19H27N3S
N -2.670 -1.724 0.116
H -3.683 -3.352 -2.525
C -3.874 -1.278 -1.701
C -3.460 -2.634 -1.755
H -3.455 0.244 -0.118
C 1.274 3.515 2.577
H 3.778 0.186 -1.413
C -1.898 -1.550 1.329
H 0.481 2.048 3.936
N 1.273 -2.365 -4.020
C 2.388 -1.270 -2.170
C -0.068 -0.054 0.356
H 2.174 3.654 1.971
C 1.334 2.155 3.260
H 0.146 -1.478 1.985
H 0.023 4.574 1.169
C -0.008 -1.264 -2.301
H -0.782 -2.283 -4.010
H -2.300 -0.682 1.853
C -3.370 -0.744 -0.538
C 2.372 -1.995 -3.352
H 2.189 1.139 1.590
H 2.236 2.073 3.868
C -2.716 -2.876 -0.624
H 4.524 -1.264 -2.087
C -0.011 2.484 0.664
H -4.480 -0.756 -2.421
H 1.362 0.068 2.715
H -2.216 -3.767 -0.286
C 0.114 -1.988 -3.479
H -0.829 1.052 2.013
N 1.135 -0.131 -0.457
H 3.761 -1.324 -0.504
H 0.837 2.559 -0.020
C 1.151 -0.887 -1.619
H -0.863 3.566 2.301
H -2.060 -2.419 1.967
H -0.089 -2.204 0.402
C -0.407 -1.383 1.047
C 1.301 1.040 2.222
S -1.539 2.592 -0.333
H 3.317 -2.299 -3.790
H 1.985 -0.210 0.077
C 3.679 -0.897 -1.508
H -0.885 0.174 -0.328
H -1.520 3.923 -0.471
C 0.043 1.113 1.350
H 1.262 4.317 3.316
C 0.041 3.614 1.687
H -0.997 -1.012 -1.945
SMILES: Cc1cnccc1N[C@@H](CCn1cccc1)[C@H]1CCCC[C@@H]1S